Computed binding of pairs of molecules (gas phase, best geometry found, against the relaxed molecules far apart, from a machine-learned potential, ±0.1 kcal/mol)

| pair | binding energy (kcal/mol) | closest contact |
| --- | --- | --- |
| C[P@@H]C(C)C with C#C | 2.8 | H···H 2.85 Å |
| C[C@@H]1O[C@@H]1N with CCl | 5.2 | O···H 2.31 Å |
| [Cl-] with Oc1ccccc1 | 25.0 | Cl···H 1.98 Å |

20
C[P@@H]C(C)C and C#C, binding energy 2.8 kcal/mol
C -2.452 -1.322 0.186
P -0.626 -1.308 -0.052
C -0.123 0.051 1.101
C -0.491 1.403 0.496
C 1.378 -0.033 1.361
H -2.862 -2.231 -0.251
H -2.735 -1.273 1.236
H -2.891 -0.476 -0.340
H -0.321 -2.389 0.805
H -0.662 -0.079 2.043
H -0.206 2.210 1.172
H -1.561 1.491 0.306
H 0.035 1.556 -0.448
H 1.691 0.767 2.033
H 1.655 -0.984 1.815
H 1.937 0.076 0.431
C 1.667 0.250 -2.729
C 2.450 1.019 -3.224
H 0.975 -0.423 -2.276
H 3.141 1.694 -3.665

17
C[C@@H]1O[C@@H]1N and CCl, binding energy 5.2 kcal/mol
C -0.325 -0.559 -1.668
C 0.779 -1.199 -0.883
O 0.646 -1.203 0.556
C 1.718 -0.445 -0.064
N 1.724 0.961 0.002
H -0.628 0.398 -1.248
H -1.197 -1.212 -1.683
H -0.004 -0.399 -2.697
H 1.119 -2.152 -1.276
H 2.693 -0.875 0.125
H 2.150 1.282 0.859
H 0.795 1.356 -0.054
C -1.927 0.672 1.678
Cl -1.538 2.212 0.860
H -2.890 0.339 1.311
H -1.146 -0.042 1.439
H -1.970 0.866 2.743

14
[Cl-] and Oc1ccccc1, binding energy 25.0 kcal/mol
Cl 1.929 -3.387 -1.406
O -0.513 -2.169 -0.210
C -0.321 -0.858 -0.036
C 0.872 -0.211 -0.385
C 1.001 1.156 -0.175
C -0.036 1.905 0.378
C -1.219 1.258 0.723
C -1.364 -0.108 0.520
H 0.299 -2.597 -0.614
H 1.669 -0.804 -0.816
H 1.927 1.643 -0.451
H 0.075 2.969 0.536
H -2.038 1.821 1.153
H -2.280 -0.618 0.784